Heats of reaction, calculated (isolated molecules, 298.15 K, ±0.03 eV)

reaction: type; reaction enthalpy (eV)
OCc1ccnc(Cc2ccccc2)c1 + methane (C) = methanol (CO) + Cc1ccnc(Cc2ccccc2)c1: exchange of groups with methane; 0.184
OCc1ccnc(Cc2ccccc2)c1 + chlorine (ClCl) = OCc1ccnc(Cc2ccccc2)c1Cl + hydrogen chloride (Cl): chlorination of the aromatic ring; -1.280
OCc1ccnc(Cc2ccccc2)c1 + chlorine (ClCl) = OCc1ccnc(C(Cl)c2ccccc2)c1 + hydrogen chloride (Cl): chlorination of a saturated carbon; -1.191
OCc1ccnc(Cc2ccccc2)c1 + chlorine (ClCl) = OC(Cl)c1ccnc(Cc2ccccc2)c1 + hydrogen chloride (Cl): chlorination of a saturated carbon; -1.395
OCc1ccnc(Cl)c1 + nitric acid (O[N+](=O)[O-]) = O=[N+]([O-])c1c(CO)ccnc1Cl + water (O): nitration of the aromatic ring with nitric acid; -0.981
OCc1ccnc(Cl)c1 + chlorine (ClCl) = OCc1ccnc(Cl)c1Cl + hydrogen chloride (Cl): chlorination of the aromatic ring; -1.186
OCc1ccnc(Cl)c1 + nitric acid (O[N+](=O)[O-]) = O=[N+]([O-])c1cnc(Cl)cc1CO + water (O): nitration of the aromatic ring with nitric acid; -1.151
OCc1ccnc(Cl)c1 + chlorine (ClCl) = OC(Cl)c1ccnc(Cl)c1 + hydrogen chloride (Cl): chlorination of a saturated carbon; -1.382
OCc1ccnc(F)c1 + chlorine (ClCl) = OCc1cc(F)nc(Cl)c1 + hydrogen chloride (Cl): chlorination of the aromatic ring; -1.297
OCc1ccnc(F)c1 + chlorine (ClCl) = OC(Cl)c1ccnc(F)c1 + hydrogen chloride (Cl): chlorination of a saturated carbon; -1.381
OCc1ccnc(F)c1 + methane (C) = methanol (CO) + Cc1ccnc(F)c1: exchange of groups with methane; 0.163
OCc1ccnc(F)c1 + nitric acid (O[N+](=O)[O-]) = O=[N+]([O-])c1cnc(F)cc1CO + water (O): nitration of the aromatic ring with nitric acid; -1.159